Bonds broken and formed (computed, gas phase, 298.15 K, bond dissociation enthalpies in kcal/mol, from a machine-learned potential, ±0.5 kcal/mol)

CC(C)(C)CN=C=N + ClCl (chlorine) -> CC(C)(CCl)CN=C=N + Cl (hydrogen chloride): ΔH -29.5 kcal/mol
  broken: C-H in CC(C)(C)CN=C=N 102.5, Cl-Cl in ClCl (chlorine) 57.8
  formed: C-Cl in CC(C)(CCl)CN=C=N 86.8, H-Cl in Cl (hydrogen chloride) 103.0

COc1ccc(CN=C=N)cc1 + ClCl (chlorine) -> Cl (hydrogen chloride) + COc1ccc(CN=C=N)cc1Cl: ΔH -27.4 kcal/mol
  broken: H-C in COc1ccc(CN=C=N)cc1 112.7, Cl-Cl in ClCl (chlorine) 57.8
  formed: H-Cl in Cl (hydrogen chloride) 103.0, C-Cl in COc1ccc(CN=C=N)cc1Cl 94.9

N#CCCN=C=N + ClCl (chlorine) -> N=C=NCCl + N#CCCl: ΔH -13.8 kcal/mol
  broken: C-C in N#CCCN=C=N 76.3, Cl-Cl in ClCl (chlorine) 57.8
  formed: C-Cl in N=C=NCCl 76.8, C-Cl in N#CCCl 71.1

N#Cc1ccc(CN=C=N)cc1 + F (hydrogen fluoride) -> N#Cc1ccc(F)cc1 + CN=C=N: ΔH 12.1 kcal/mol
  broken: C-C in N#Cc1ccc(CN=C=N)cc1 95.6, F-H in F (hydrogen fluoride) 136.3
  formed: C-F in N#Cc1ccc(F)cc1 126.5, C-H in CN=C=N 93.3